# Computed electron affinities of radicals (isolated molecules, 298.15 K, ±0.5 kcal/mol)

radical: anion | electron affinity (kcal/mol)
COC1CCCC[N]C1: COC1CCCC[N-]C1 | 20.5
[CH2]C(=O)NCOCC: [CH2-]C(=O)NCOCC | 39.4
C#Cc1cscc1[S]: C#Cc1cscc1[S-] | 55.8
COC(C[S])N=O: COC(C[S-])N=O | 56.9
CCOC[N]C(C)=O: CCOC[N-]C(C)=O | 65.1
O=C(O)C(=O)[CH]Br: O=C(O)C(=O)[CH-]Br | 72.8
[C]#Cc1cscc1S: [C-]#Cc1cscc1S | 80.0